## Conformers (computed, gas phase, atoms numbered as in the SMILES, hydrogens last, machine-learned potential, ±0.4 kJ/mol)

### CC(C)c1ccccc1NCB(O)O

| conformer | shape | ΔE (kJ/mol) |
| --- | --- | --- |
| 1 | C1-C2-C4-C5 -98°; C8-C9-N10-C11 14°; C9-N10-C11-B12 -80°; N10-C11-B12-O13 -19°; C11-B12-O13-H29 4° | 0.0 |
| 2 | C1-C2-C4-C5 -100°; C8-C9-N10-C11 19°; C9-N10-C11-B12 62°; N10-C11-B12-O13 172°; C11-B12-O13-H29 180° | 7.8 |
| 3 | C1-C2-C4-C5 -98°; C8-C9-N10-C11 13°; C9-N10-C11-B12 -174°; N10-C11-B12-O13 -158°; C11-B12-O13-H29 4° | 13.6 |
| 4 | C1-C2-C4-C5 -104°; C8-C9-N10-C11 -21°; C9-N10-C11-B12 -61°; N10-C11-B12-O13 4°; C11-B12-O13-H29 9° | 18.8 |
| 5 | C1-C2-C4-C5 -26°; C8-C9-N10-C11 -21°; C9-N10-C11-B12 -58°; N10-C11-B12-O13 149°; C11-B12-O13-H29 177° | 23.6 |

### C=C/C=C(/C=O)C(=O)OC

| conformer | shape | ΔE (kJ/mol) |
| --- | --- | --- |
| 1 | C1-C2-C3-C4 -180°; C3-C4-C5-O6 0°; C3-C4-C7-O8 -4°; C4-C7-O9-C10 -180° | 0.0 |
| 2 | C1-C2-C3-C4 179°; C3-C4-C5-O6 -2°; C3-C4-C7-O8 -166°; C4-C7-O9-C10 180° | 2.0 |
| 3 | C1-C2-C3-C4 -178°; C3-C4-C5-O6 171°; C3-C4-C7-O8 -44°; C4-C7-O9-C10 178° | 5.9 |
| 4 | C1-C2-C3-C4 36°; C3-C4-C5-O6 179°; C3-C4-C7-O8 -80°; C4-C7-O9-C10 175° | 20.8 |

### C=C/C=C(\C=O)C(=O)OC

| conformer | shape | ΔE (kJ/mol) |
| --- | --- | --- |
| 1 | C1-C2-C3-C4 -180°; C3-C4-C5-O6 0°; C3-C4-C7-O8 -179°; C4-C7-O9-C10 180° | 0.0 |
| 2 | C1-C2-C3-C4 -180°; C3-C4-C5-O6 0°; C3-C4-C7-O8 1°; C4-C7-O9-C10 180° | 0.9 |
| 3 | C1-C2-C3-C4 -180°; C3-C4-C5-O6 -159°; C3-C4-C7-O8 27°; C4-C7-O9-C10 180° | 14.5 |
| 4 | C1-C2-C3-C4 -180°; C3-C4-C5-O6 -161°; C3-C4-C7-O8 -143°; C4-C7-O9-C10 -177° | 19.1 |
| 5 | C1-C2-C3-C4 39°; C3-C4-C5-O6 -147°; C3-C4-C7-O8 20°; C4-C7-O9-C10 180° | 24.1 |